Computed reaction thermochemistry (isolated molecules, 298.15 K, ±0.7 kcal/mol)

reaction: type | ΔH (kcal/mol)
- CC(=O)CNCS(C)(=O)=O + water, O = CC(O)(O)CNCS(C)(=O)=O: hydration of the carbonyl group | -4.6
- CC(=O)CNCS(C)(=O)=O + chlorine, ClCl = CC(=O)CNC(Cl)S(C)(=O)=O + hydrogen chloride, Cl: chlorination of a saturated carbon | -26.4
- CC(=O)CNCS(C)(=O)=O + hydrogen cyanide, C#N = CC(O)(C#N)CNCS(C)(=O)=O: addition of hydrogen cyanide to the carbonyl group | -10.1
- CC(=O)CNCS(C)(=O)=O + methanol, CO = COC(C)(O)CNCS(C)(=O)=O: addition of methanol to the carbonyl group | -6.1
- CC(=O)ON1CC(C(C)C)CC1=O + methane, C = CC(=O)ON1CC(C)CC1=O + propane, CCC: exchange of groups with methane | 3.1
- CC(=O)ON1CC(C(C)C)CC1=O + methane, C = ethane, CC + CCC1CC(=O)N(OC(C)=O)C1: exchange of groups with methane | 4.4
- CC(=O)ON1CC(C(C)C)CC1=O + chlorine, ClCl = CC(=O)ON1CC(C(C)(C)Cl)CC1=O + hydrogen chloride, Cl: chlorination of a saturated carbon | -32.8
- CC(=O)ON1CC(C(C)C)CC1=O + chlorine, ClCl = CC(=O)ON1CC(C(C)C)C(Cl)C1=O + hydrogen chloride, Cl: chlorination of a saturated carbon | -27.0
- CS(=O)(=O)C1CC1c1cccs1 + chlorine, ClCl = CS(=O)(=O)C1CC1c1ccc(Cl)s1 + hydrogen chloride, Cl: chlorination of the aromatic ring | -25.2
- CS(=O)(=O)C1CC1c1cccs1 + nitric acid, O[N+](=O)[O-] = CS(=O)(=O)C1CC1c1sccc1[N+](=O)[O-] + water, O: nitration of the aromatic ring with nitric acid | -29.4
- CS(=O)(=O)C1CC1c1cccs1 + hydrogen, [H][H] = CC(CS(C)(=O)=O)c1cccs1: opening of the three-membered ring with hydrogen | -36.1
- CS(=O)(=O)C1CC1c1cccs1 + chlorine, ClCl = CS(=O)(=O)C1CC1c1sccc1Cl + hydrogen chloride, Cl: chlorination of the aromatic ring | -28.7
- CC#CC(CB(O)O)(OC)OC + chlorine, ClCl = CC#CC(OC)(OC)C(Cl)B(O)O + hydrogen chloride, Cl: chlorination of a saturated carbon | -25.3
- CC#CC(CB(O)O)(OC)OC + methane, C = CC#CC(OC)OC + CCB(O)O: exchange of groups with methane | 10.9
- CC#CC(CB(O)O)(OC)OC + methane, C = CB(O)O + CC#CC(C)(OC)OC: exchange of groups with methane | 4.2
- CC#CC(CB(O)O)(OC)OC + hydrogen, [H][H] = CC=CC(CB(O)O)(OC)OC: hydrogenation of the C#C bond to C=C | -42.2
- O=[N+]([O-])c1cc2ccccc2o1 + chlorine, ClCl = O=[N+]([O-])c1cc2cc(Cl)ccc2o1 + hydrogen chloride, Cl: chlorination of the aromatic ring | -28.1
- O=[N+]([O-])c1cc2ccccc2o1 + 3 hydrogen, [H][H] = Nc1cc2ccccc2o1 + 2 water, O: reduction of the nitro group with hydrogen | -117.0
- O=[N+]([O-])c1cc2ccccc2o1 + nitric acid, O[N+](=O)[O-] = O=[N+]([O-])c1oc2ccccc2c1[N+](=O)[O-] + water, O: nitration of the aromatic ring with nitric acid | -16.8
- O=[N+]([O-])c1cc2ccccc2o1 + nitric acid, O[N+](=O)[O-] = O=[N+]([O-])c1cc2cccc([N+](=O)[O-])c2o1 + water, O: nitration of the aromatic ring with nitric acid | -23.2
- N#Cc1ncc(Cl)cn1 + chlorine, ClCl = N#Cc1ncc(Cl)c(Cl)n1 + hydrogen chloride, Cl: chlorination of the aromatic ring | -28.0
- N#Cc1ncc(Cl)cn1 + nitric acid, O[N+](=O)[O-] = N#Cc1ncc(Cl)c([N+](=O)[O-])n1 + water, O: nitration of the aromatic ring with nitric acid | -19.3
- N#Cc1ncc(Cl)cn1 + water, O = NC(=O)c1ncc(Cl)cn1: addition of water to the C≡N bond | -22.4
- N#Cc1ncc(Cl)cn1 + methane, C = hydrogen cyanide, C#N + Cc1ncc(Cl)cn1: exchange of groups with methane | -0.2
- CC(C(=O)O)C(F)F + methane, C = CC(C)C(F)F + formic acid, O=CO: exchange of groups with methane | 6.7
- CC(C(=O)O)C(F)F + chlorine, ClCl = CC(Cl)(C(=O)O)C(F)F + hydrogen chloride, Cl: chlorination of a saturated carbon | -25.4
- CC(C(=O)O)C(F)F = CCC(F)F + carbon dioxide, O=C=O: loss of carbon dioxide | -8.4
- CC(C(=O)O)C(F)F + chlorine, ClCl = O=C(O)C(CCl)C(F)F + hydrogen chloride, Cl: chlorination of a saturated carbon | -26.0
- CS(=O)(=O)C1CC(C(=O)O)CO1 = CS(=O)(=O)C1CCCO1 + carbon dioxide, O=C=O: loss of carbon dioxide | -6.3
- CS(=O)(=O)C1CC(C(=O)O)CO1 + chlorine, ClCl = CS(=O)(=O)C1CC(C(=O)O)C(Cl)O1 + hydrogen chloride, Cl: chlorination of a saturated carbon | -31.5
- CS(=O)(=O)C1CC(C(=O)O)CO1 + methanol, CO = COC(=O)C1COC(S(C)(=O)=O)C1 + water, O: esterification with methanol | -5.2
- CS(=O)(=O)C1CC(C(=O)O)CO1 + chlorine, ClCl = CS(=O)(=O)C1(Cl)CC(C(=O)O)CO1 + hydrogen chloride, Cl: chlorination of a saturated carbon | -27.9